## Enthalpies of isomers, calculated (gas phase, 298.15 K, machine-learned potential, ±1 kJ/mol)

### C5H12N2

isomer: relative enthalpy (kJ/mol)
CN(C)/C=C\CN: 18.1
CN(C)/C=C/CN: 0.0

### C15H26N2O3S

COC(=O)[C@]1(NC[C@H]2SC[C@H]3CCCCN[C@H]32)CCCO1: 2.0
COC(=O)[C@]1(NC[C@@H]2SC[C@H]3CCCCN[C@@H]32)CCCO1: 0.0
COC(=O)[C@]1(NC[C@@H]2SC[C@H]3CCCCN[C@H]32)CCCO1: 8.1
COC(=O)[C@]1(NC[C@H]2SC[C@H]3CCCCN[C@@H]32)CCCO1: 1.2